Geometry and vibrations of C#CCCOC(=S)CS, C6H8OS2 (calculated, gas phase, Å, at the energy minimum)

17
C#CCCOC(=S)CS C6H8OS2
C 0.491 2.163 -3.595
C 0.077 1.342 -2.817
C -0.395 0.359 -1.846
C 0.437 0.417 -0.580
O -0.098 -0.586 0.294
C 0.435 -0.707 1.504
S 1.701 0.139 2.085
C -0.320 -1.725 2.306
S -1.781 -0.970 3.078
H 0.846 2.885 -4.287
H -1.440 0.550 -1.602
H -0.336 -0.642 -2.275
H 0.369 1.388 -0.092
H 1.488 0.203 -0.772
H -0.707 -2.504 1.651
H 0.320 -2.157 3.066
H -1.087 -0.155 3.882

Vibrational wavenumbers, cm⁻¹: 37, 51, 83, 88, 134, 206, 237, 257, 291, 337, 393, 469, 564, 628, 650, 661, 723, 780, 796, 813, 966, 994, 1059, 1088, 1090, 1173, 1236, 1241, 1283, 1310, 1316, 1350, 1424, 1466, 1489, 1513, 2183, 2701, 3059, 3071, 3088, 3101, 3130, 3168, 3466
Zero-point energy: 78.9 kcal/mol
Entropy at 298.15 K (vibrations below 60 cm^-1 counted as 60): 437.9 J/(mol K)
Rotational constants (GHz): 2.066, 0.508, 0.435